Conformers, calculated (gas phase, atoms numbered as in the SMILES, hydrogens last, machine-learned potential, ±0.004 eV)

**COC(=O)[C@@H]1C(=O)NC(=O)[C@@H]1S**

| conformer | shape | ΔE (eV) |
| --- | --- | --- |
| 1 | C1-O2-C3-O4 -1°; O2-C3-C5-C6 -116°; C9-C11-S12-H19 -55° | 0.000 |
| 2 | C1-O2-C3-O4 -3°; O2-C3-C5-C6 40°; C9-C11-S12-H19 29° | 0.017 |
| 3 | C1-O2-C3-O4 -4°; O2-C3-C5-C6 40°; C9-C11-S12-H19 -177° | 0.039 |
| 4 | C1-O2-C3-O4 0°; O2-C3-C5-C6 54°; C9-C11-S12-H19 -48° | 0.043 |
| 5 | C1-O2-C3-O4 2°; O2-C3-C5-C6 -146°; C9-C11-S12-H19 177° | 0.066 |

**COC(=O)[C@@H]1C(=O)NC(=O)[C@H]1S**

| conformer | shape | ΔE (eV) |
| --- | --- | --- |
| 1 | C1-O2-C3-O4 -3°; O2-C3-C5-C6 -92°; C9-C11-S12-H19 -49° | 0.000 |
| 2 | C1-O2-C3-O4 1°; O2-C3-C5-C6 57°; C9-C11-S12-H19 -52° | 0.049 |
| 3 | C1-O2-C3-O4 -3°; O2-C3-C5-C6 -90°; C9-C11-S12-H19 54° | 0.050 |
| 4 | C1-O2-C3-O4 1°; O2-C3-C5-C6 59°; C9-C11-S12-H19 61° | 0.110 |

**NCCOc1ncn[nH]1**

| conformer | shape | ΔE (eV) |
| --- | --- | --- |
| 1 | H10-N1-C2-C3 64°; N1-C2-C3-O4 -66°; C2-C3-O4-C5 -177°; C3-O4-C5-N6 0° | 0.000 |
| 2 | H10-N1-C2-C3 -57°; N1-C2-C3-O4 63°; C2-C3-O4-C5 -179°; C3-O4-C5-N6 1° | 0.001 |
| 3 | H10-N1-C2-C3 64°; N1-C2-C3-O4 -63°; C2-C3-O4-C5 -83°; C3-O4-C5-N6 0° | 0.002 |
| 4 | H10-N1-C2-C3 -58°; N1-C2-C3-O4 60°; C2-C3-O4-C5 82°; C3-O4-C5-N6 1° | 0.013 |
| 5 | H10-N1-C2-C3 -57°; N1-C2-C3-O4 177°; C2-C3-O4-C5 82°; C3-O4-C5-N6 1° | 0.031 |

**Cl[C@@H]1SCC[C@@H]2c3ncncc3CC[C@@H]2S1**

| conformer | shape | ΔE (eV) |
| --- | --- | --- |
| 1 | differs in other angles | 0.000 |
| 2 | differs in other angles | 0.012 |
| 3 | differs in other angles | 0.049 |
| 4 | differs in other angles | 0.074 |
| 5 | differs in other angles | 0.148 |